Geometry, calculated (gas phase, Å, at the energy minimum):

31
C10H18O2Si
C 1.1066 2.5433 -0.5101
O -1.4264 -3.0097 -0.6180
C -3.1258 -3.2287 1.0710
O -1.4871 -1.5542 1.0997
H -3.3397 -4.1889 0.6156
Si 0.5687 1.0294 -1.4620
H 0.2642 3.2129 -0.3284
H 2.7975 0.3540 -2.2974
H 0.2911 -1.6226 0.0710
H -0.9849 2.1964 -3.0037
C -0.3517 -0.8628 0.5150
H -0.3992 0.6964 -3.7228
H 1.8602 3.0996 -1.0704
H 1.7170 -1.0371 -2.2186
C 0.9440 0.3676 2.4939
C -1.9281 -2.6186 0.4060
H -1.5029 0.8292 -0.1121
C 1.6637 1.0693 3.5515
C -0.8127 0.1093 -0.5589
H -3.9784 -2.5646 0.9389
H 0.9700 1.4470 4.3001
C -0.1077 1.5582 -3.1211
C 0.3466 -0.2056 1.6172
H 2.3732 0.4076 4.0442
H 0.6392 2.1219 -3.6823
H 2.2132 1.9155 3.1417
H -2.9513 -3.3374 2.1380
C 2.0182 -0.1242 -1.7018
H 2.4598 -0.4094 -0.7455
H -1.3681 -0.4632 -1.3061
H 1.5309 2.2694 0.4554

Structure: CC#C[C@H](C[Si](C)(C)C)OC(C)=O